Enthalpies of isomers, computed (gas phase, 298.15 K)

**C8H11N5O (±0.6 kcal/mol)**

| isomer | relative enthalpy (kcal/mol) |
| --- | --- |
| O=C(c1ncncn1)N1CCCNC1 | 0.0 |
| CC(=O)Nc1nnc2c(n1)CNCC2 | 4.8 |
| O=C(N[C@H]1CNCN1)c1cccnn1 | 16.4 |
| CN[C@H](O)Cc1cc2nn[nH]c2cn1 | 19.6 |
| CC(=O)NC1(/N=C/c2nc[nH]n2)CC1 | 20.1 |
| Cn1nnc2nc(CCCO)cnc21 | 22.2 |
| N#CCN(c1ccnnc1)[C@H](O)CN | 37.4 |
| CC(C)n1cc(Cc2nnno2)cn1 | 48.8 |
| C=C[C@H]1NCNc2cnnc(NO)c21 | 66.2 |

**C10H14OS (±0.2 kcal/mol)**

| isomer | relative enthalpy (kcal/mol) |
| --- | --- |
| CC(C)(C)[C@H]1O[C@@H]1c1cccs1 | 0.0 |
| CC(C)(C)[C@H]1O[C@H]1c1cccs1 | 2.8 |

**C13H15ClF3NO2 (±0.3 kcal/mol)**

| isomer | relative enthalpy (kcal/mol) |
| --- | --- |
| CCC(=O)[C@H]1[C@H]2C[C@](Cl)(C#N)[C@H]2CC[C@@H]1OC(F)(F)F | 0.0 |
| CCC(=O)[C@H]1[C@H]2C[C@](Cl)(C#N)[C@H]2CC[C@H]1OC(F)(F)F | 1.2 |
| CCC(=O)[C@H]1[C@H]2C[C@](Cl)(C#N)[C@@H]2CC[C@@H]1OC(F)(F)F | 5.5 |
| CCC(=O)[C@H]1[C@H]2C[C@](Cl)(C#N)[C@@H]2CC[C@H]1OC(F)(F)F | 5.9 |

**C6H10OS (±0.4 kcal/mol)**

| isomer | relative enthalpy (kcal/mol) |
| --- | --- |
| CC(=O)[C@H]1CCCS1 | 0.0 |
| O=C[C@H]1CCCSC1 | 6.0 |
| C1C[C@H]2CCS[C@H]2O1 | 9.0 |
| C1C[C@H]2COS[C@H]2C1 | 19.3 |
| C1C[C@H]2SC[C@H]2CO1 | 24.5 |
| OC[C@H]1CS[C@H]2C[C@@H]12 | 26.3 |
| CSC1(C=O)CCC1 | 26.6 |
| C=C[C@H]1CCOCS1 | 27.2 |
| C1O[C@H]2CC[C@H]2CS1 | 30.1 |

**C14H14FNO (±0.3 kcal/mol)**

| isomer | relative enthalpy (kcal/mol) |
| --- | --- |
| CC(=O)N/C=C/C=C/C=C/c1ccc(F)cc1 | 0.0 |
| CC(=O)N/C=C/C=C\C=C\c1ccc(F)cc1 | 0.3 |
| CC(=O)N/C=C/C=C/C=C\c1ccc(F)cc1 | 1.1 |
| CC(=O)N/C=C/C=C\C=C/c1ccc(F)cc1 | 2.6 |

**C11H19N3O2S (±0.3 kcal/mol)**

| isomer | relative enthalpy (kcal/mol) |
| --- | --- |
| C[C@H]1CC[C@H](/C=N/[C@@H]2NCC[C@@H](C(N)=O)S2)O1 | 0.0 |
| C[C@H]1CC[C@H](/C=N/[C@H]2NCC[C@@H](C(N)=O)S2)O1 | 0.6 |
| C[C@H]1CC[C@H](/C=N\[C@H]2NCC[C@@H](C(N)=O)S2)O1 | 4.4 |
| C[C@H]1CC[C@H](/C=N\[C@@H]2NCC[C@H](C(N)=O)S2)O1 | 6.2 |

**C7H6N2O4 (±0.6 kcal/mol)**

| isomer | relative enthalpy (kcal/mol) |
| --- | --- |
| N#C[C@H]1C(=O)NC(=O)[C@@H]1CC(=O)O | 0.0 |
| CC(=O)O[C@H]1C(=O)NC(=O)[C@@H]1C#N | 12.8 |
| O=C(O)Nc1ccc([N+](=O)[O-])cc1 | 66.5 |
| CC#C[C@H]1C(=O)NC(=O)[C@@H]1[N+](=O)[O-] | 111.5 |

**C6H11NS (±0.18 kcal/mol)**

| isomer | relative enthalpy (kcal/mol) |
| --- | --- |
| C1CN[C@H]2C[C@H]2SC1 | 0.0 |
| C1CN[C@H]2C[C@@H]2SC1 | 10.5 |